Effects of one substituent, calculated (gas phase, 298.15 K, ±2 kJ/mol):

Bond dissociation enthalpy:

substituent    molecule                  product                            bond dissociation enthalpy (kJ/mol)
phenyl         CC(O)C(=O)OCc1ccccc1      CC(O)C(=O)O[CH]c1ccccc1 + [H]      363.8
dimethylamino  CC(O)C(=O)OCN(C)C         CC(O)C(=O)O[CH]N(C)C + [H]         404.7
benzyl         CC(O)C(=O)OCCc1ccccc1     CC(O)C(=O)O[CH]Cc1ccccc1 + [H]     413.4
nitro          CC(O)C(=O)OC[N+](=O)[O-]  CC(O)C(=O)O[CH][N+](=O)[O-] + [H]  413.6
H              COC(=O)C(C)O              [CH2]OC(=O)C(C)O + [H]             418.2

Esterification with methanol with CO:

substituent     molecule                               product                                     reaction enthalpy (kJ/mol)
4-nitrophenyl   O=C(O)C(CC1CC1)c1ccc([N+](=O)[O-])cc1  COC(=O)C(CC1CC1)c1ccc([N+](=O)[O-])cc1 + O  -23.3
methyl          CC(CC1CC1)C(=O)O                       COC(=O)C(C)CC1CC1 + O                       -22.3
ethynyl         C#CC(CC1CC1)C(=O)O                     C#CC(CC1CC1)C(=O)OC + O                     -22.1
4-methylphenyl  Cc1ccc(C(CC2CC2)C(=O)O)cc1             COC(=O)C(CC1CC1)c1ccc(C)cc1 + O             -21.6
H               O=C(O)CCC1CC1                          COC(=O)CCC1CC1 + O                          -20.1

Hydrolysis of the C(=O)-O bond with O:

substituent     molecule                 product                      reaction enthalpy (kJ/mol)
methylsulfonyl  CCCNC(=O)OCS(C)(=O)=O    CCCNC(=O)O + CS(=O)(=O)CO    0.9
acetyl          CCCNC(=O)OCC(C)=O        CC(=O)CO + CCCNC(=O)O        3.8
nitro           CCCNC(=O)OC[N+](=O)[O-]  CCCNC(=O)O + O=[N+]([O-])CO  4.3
methoxy         CCCNC(=O)OCOC            CCCNC(=O)O + COCO            4.7
dimethylamino   CCCNC(=O)OCN(C)C         CCCNC(=O)O + CN(C)CO         16.8